## Deprotonation enthalpies, computed (isolated molecules, 298.15 K, from a machine-learned potential, ±0.019 eV)

### C=CC=CC(=O)S

ion formed,atom,deprotonation enthalpy (eV)
C=CC=CC(=O)[S-],S,14.433

### OB(O)C1=CCC1

ion formed,atom,deprotonation enthalpy (eV)
[O-]B(O)C1=CCC1,O,15.452

### CCC1CCC(O)C1

ion formed,atom,deprotonation enthalpy (eV)
CCC1CCC([O-])C1,O,16.243

### CS(=O)CCOO

ion formed,atom,deprotonation enthalpy (eV)
CS(=O)CCO[O-],O,15.565
CS(=O)[CH-]COO,C,15.614
[CH2-]S(=O)CCOO,C,15.771